Computed effects of one substituent (isolated molecules, 298.15 K, ±0.02 eV)

Bond dissociation enthalpy

substituent,molecule,product,bond dissociation enthalpy (eV)
vinyl,C=CCPC(C)C,[CH2]C=C + CC(C)[PH],2.553
phenyl,CC(C)PCc1ccccc1,CC(C)[PH] + [CH2]c1ccccc1,2.672
ethynyl,C#CCPC(C)C,C#C[CH2] + CC(C)[PH],2.701
methoxy,COCPC(C)C,[CH2]OC + CC(C)[PH],2.925
trifluoromethoxy,CC(C)PCOC(F)(F)F,CC(C)[PH] + [CH2]OC(F)(F)F,3.106
fluoro,CC(C)PCF,CC(C)[PH] + [CH2]F,3.113
tert-butyl,CC(C)PCC(C)(C)C,CC(C)[PH] + [CH2]C(C)(C)C,3.114
H,CPC(C)C,[CH3] + CC(C)[PH],3.172

Deprotonation enthalpy

substituent,molecule,product,deprotonation enthalpy (eV)
cyano,N#CNC(C(=O)O)c1ccc(C#N)cc1,N#CN[C-](C(=O)O)c1ccc(C#N)cc1,14.124
cyanomethyl,N#CCNC(C(=O)O)c1ccc(C#N)cc1,N#CCN[C-](C(=O)O)c1ccc(C#N)cc1,14.326
acetamido,CC(=O)NNC(C(=O)O)c1ccc(C#N)cc1,CC(=O)NN[C-](C(=O)O)c1ccc(C#N)cc1,14.390
propargyl,C#CCNC(C(=O)O)c1ccc(C#N)cc1,C#CCN[C-](C(=O)O)c1ccc(C#N)cc1,14.538
ethyl,CCNC(C(=O)O)c1ccc(C#N)cc1,CCN[C-](C(=O)O)c1ccc(C#N)cc1,14.560
methoxymethyl,COCNC(C(=O)O)c1ccc(C#N)cc1,COCN[C-](C(=O)O)c1ccc(C#N)cc1,14.561
H,N#Cc1ccc(C(N)C(=O)O)cc1,N#Cc1ccc([C-](N)C(=O)O)cc1,14.619